# Electron affinities of radicals (calculated, isolated molecules, 298.15 K, ±0.6 kcal/mol)

| radical | anion | electron affinity (kcal/mol) |
| --- | --- | --- |
| [NH]C(O)(Cc1cccs1)c1ccc(F)cc1 | [NH-]C(O)(Cc1cccs1)c1ccc(F)cc1 | 48.9 |
| NC(=O)[C]1CCC(S(=O)(=O)NC2Cc3nonc32)O1 | NC(=O)[C-]1CCC(S(=O)(=O)NC2Cc3nonc32)O1 | 49.0 |
| NC(=O)C1CC[C](S(=O)(=O)NC2Cc3nonc32)O1 | NC(=O)C1CC[C-](S(=O)(=O)NC2Cc3nonc32)O1 | 53.3 |
| [CH2]C(=O)NC(N)=O | [CH2-]C(=O)NC(N)=O | 53.4 |
| O=C(O)[C]1C=CC=C1 | O=C(O)[c-]1cccc1 | 59.7 |
| [CH2]C(=O)Nc1cc(OC(C)=O)cc(C(=O)O)n1 | [CH2-]C(=O)Nc1cc(OC(C)=O)cc(C(=O)O)n1 | 60.3 |
| [CH2]C(=O)Oc1cc(NC(C)=O)nc(C(=O)O)c1 | [CH2-]C(=O)Oc1cc(NC(C)=O)nc(C(=O)O)c1 | 62.8 |
| NC(=O)CC(=O)[CH]c1ccc(Cl)cc1 | NC(=O)CC(=O)[CH-]c1ccc(Cl)cc1 | 64.6 |
| [O]c1cccc(NC(=O)CC(=O)O)c1 | O=C(O)CC(=O)Nc1cccc([O-])c1 | 64.7 |
| NC([O])(Cc1cccs1)c1ccc(F)cc1 | NC([O-])(Cc1cccs1)c1ccc(F)cc1 | 66.6 |
| NC(=O)[CH]C(=O)Cc1ccc(Cl)cc1 | NC(=O)[CH-]C(=O)Cc1ccc(Cl)cc1 | 71.2 |
| O=C(O)[CH]C(=O)Nc1cccc(O)c1 | O=C(O)[CH-]C(=O)Nc1cccc(O)c1 | 74.4 |
| CC(=O)NC([NH])=O | CC(=O)NC([NH-])=O | 76.9 |
| [NH]C(=O)CC(=O)Cc1ccc(Cl)cc1 | [NH-]C(=O)CC(=O)Cc1ccc(Cl)cc1 | 81.3 |
| CC(=O)[N]C(N)=O | CC(=O)[N-]C(N)=O | 82.1 |
| [O]C(=O)C1C=CC=C1 | O=C([O-])C1C=CC=C1 | 83.2 |
| O=C(O)CC(=O)[N]c1cccc(O)c1 | O=C(O)CC(=O)[N-]c1cccc(O)c1 | 83.7 |
| CC(=O)[N]c1cc(OC(C)=O)cc(C(=O)O)n1 | CC(=O)[N-]c1cc(OC(C)=O)cc(C(=O)O)n1 | 84.4 |
| CC(=O)Nc1cc(OC(C)=O)cc(C([O])=O)n1 | CC(=O)Nc1cc(OC(C)=O)cc(C(=O)[O-])n1 | 87.4 |
| [NH]C(=O)C1CCC(S(=O)(=O)NC2Cc3nonc32)O1 | [NH-]C(=O)C1CCC(S(=O)(=O)NC2Cc3nonc32)O1 | 96.1 |
| NC(=O)C1CCC(S(=O)(=O)[N]C2Cc3nonc32)O1 | NC(=O)C1CCC(S(=O)(=O)[N-]C2Cc3nonc32)O1 | 97.1 |
| [O]C(=O)CC(=O)Nc1cccc(O)c1 | O=C([O-])CC(=O)Nc1cccc(O)c1 | 101.8 |